Electron affinities of radicals, computed (gas phase, 298.15 K, ±1.8 kJ/mol)

| radical | anion | electron affinity (kJ/mol) |
| --- | --- | --- |
| CN=C(C)C([NH])=O | CN=C(C)C([NH-])=O | 301 |